Computed positions (bohr), a relaxed molecule. Atoms in the order of the SMILES, hydrogens last

17
C6H9NO
C -1.648 5.303 5.035
C -1.993 4.135 2.816
C -0.457 2.035 1.971
C -0.789 0.841 -0.249
C 0.789 -1.262 -1.020
N 0.460 -2.384 -3.128
C 2.156 -4.444 -3.712
O 0.768 -6.628 -4.313
H -0.171 4.716 6.319
H -2.828 6.866 5.607
H -3.486 4.757 1.560
H 1.042 1.410 3.226
H -2.263 1.413 -1.548
H 2.281 -1.841 0.296
H 3.378 -4.955 -2.125
H 3.327 -3.849 -5.308
H -0.567 -6.110 -5.430

Bonds of each atom but hydrogen, with their lengths:
C1: C2 2.531, H9 2.043, H10 2.040
C2: C1 2.531, C3 2.736, H11 2.048
C3: C2 2.736, C4 2.542, H12 2.052
C4: C3 2.542, C5 2.740, H13 2.046
C5: C4 2.740, N6 2.411, H14 2.072
N6: C5 2.411, C7 2.731
C7: N6 2.731, O8 2.657, H15 2.067, H16 2.067
O8: C7 2.657, H17 1.816

Double bonds: C1=C2, C3=C4, C5=N6

SMILES: C=C/C=C/C=N/CO